Calculated heats of reaction (isolated molecules, 298.15 K, from a machine-learned potential, ±0.03 eV)

reaction	type	heat of reaction (eV)
CC(C)C=CC=CN + 1,3-butadiene (C=CC=C) ⇌ CC(C)C=CC1CC=CCC1N	Diels-Alder reaction with 1,3-butadiene	-1.386
CC(C)C=CC=CN + hydrogen chloride (Cl) ⇌ CC(C)CC(Cl)C=CN	addition of hydrogen chloride to the C=C bond	-0.519
CC(C)C=CC=CN + hydrogen ([H][H]) ⇌ CC(C)C=CCCN	hydrogenation of the C=C bond	-0.860
CC(C)C=CC=CN + water (O) ⇌ CC(C)C=CCC(N)O	addition of water to the C=C bond	-0.340
CC(C)C=CC=CN + 1,3-butadiene (C=CC=C) ⇌ CC(C)C1CC=CCC1C=CN	Diels-Alder reaction with 1,3-butadiene	-1.428
CC(C)C=CC=CN + bromine (BrBr) ⇌ CC(C)C(Br)C(Br)C=CN	addition of bromine to the C=C bond	-1.101
CC(C)C=CC=CN + hydrogen bromide (Br) ⇌ CC(C)C(Br)CC=CN	addition of hydrogen bromide to the C=C bond	-0.587
CC(C)C=CC=CN + chlorine (ClCl) ⇌ CC(C=CC=CN)CCl + hydrogen chloride (Cl)	chlorination of a saturated carbon	-1.268
CS(=O)(=O)C=CC=CN + hydrogen chloride (Cl) ⇌ CS(=O)(=O)C=CCC(N)Cl	addition of hydrogen chloride to the C=C bond	-0.339
CS(=O)(=O)C=CC=CN + ethylene (C=C) ⇌ CS(=O)(=O)C1C=CC(N)CC1	Diels-Alder reaction with ethylene	-1.514
CS(=O)(=O)C=CC=CN + 1,3-butadiene (C=CC=C) ⇌ CS(=O)(=O)C1CC=CCC1C=CN	Diels-Alder reaction with 1,3-butadiene	-1.608
CS(=O)(=O)C=CC=CN + bromine (BrBr) ⇌ CS(=O)(=O)C(Br)C(Br)C=CN	addition of bromine to the C=C bond	-0.841
CS(=O)(=O)C=CC=CN + hydrogen bromide (Br) ⇌ CS(=O)(=O)C(Br)CC=CN	addition of hydrogen bromide to the C=C bond	-0.378
CS(=O)(=O)C=CC=CN + water (O) ⇌ CS(=O)(=O)CC(O)C=CN	addition of water to the C=C bond	-0.335
CS(=O)(=O)C=CC=CN + bromine (BrBr) ⇌ CS(=O)(=O)C=CC(Br)C(N)Br	addition of bromine to the C=C bond	-0.838
CSC=CC=CN + hydrogen chloride (Cl) ⇌ CSC=CCC(N)Cl	addition of hydrogen chloride to the C=C bond	-0.471
CSC=CC=CN + 1,3-butadiene (C=CC=C) ⇌ CSC1CC=CCC1C=CN	Diels-Alder reaction with 1,3-butadiene	-1.496
CSC=CC=CN + ethylene (C=C) ⇌ CSC1C=CC(N)CC1	Diels-Alder reaction with ethylene	-1.487
CSC=CC=CN + water (O) ⇌ CSC=CC(O)CN	addition of water to the C=C bond	-0.113
CSC=CC=CN + hydrogen bromide (Br) ⇌ CSCC(Br)C=CN	addition of hydrogen bromide to the C=C bond	-0.512
CSC=CC=CN + hydrogen peroxide (OO) ⇌ CS(=O)C=CC=CN + water (O)	oxidation of the sulfur atom with hydrogen peroxide	-2.251
CSC=CC=CN + water (O) ⇌ CSCC(O)C=CN	addition of water to the C=C bond	-0.245
CSC=CC=CN + chlorine (ClCl) ⇌ NC=CC=CSCCl + hydrogen chloride (Cl)	chlorination of a saturated carbon	-1.181
NC=CC=CCC(=O)O + bromine (BrBr) ⇌ NC(Br)C(Br)C=CCC(=O)O	addition of bromine to the C=C bond	-1.064
NC=CC=CCC(=O)O + water (O) ⇌ NC=CC(O)CCC(=O)O	addition of water to the C=C bond	-0.384
NC=CC=CCC(=O)O + ethylene (C=C) ⇌ NC1C=CC(CC(=O)O)CC1	Diels-Alder reaction with ethylene	-1.509
NC=CC=CCC(=O)O + bromine (BrBr) ⇌ NC=CC(Br)C(Br)CC(=O)O	addition of bromine to the C=C bond	-1.105
NC=CC=CCC(=O)O + hydrogen ([H][H]) ⇌ NC=CCCCC(=O)O	hydrogenation of the C=C bond	-1.051
NC=CC=CCC(=O)O ⇌ CC=CC=CN + carbon dioxide (O=C=O)	loss of carbon dioxide	-0.310
NC=CC=CCC(=O)O + hydrogen bromide (Br) ⇌ NC=CCC(Br)CC(=O)O	addition of hydrogen bromide to the C=C bond	-0.569